Isomers, calculated (gas phase, 298.15 K)

C13H14ClNO (±0.7 kcal/mol):

isomer: ΔH relative to the lowest isomer listed (kcal/mol)
CC#CCC(=O)N(C)Cc1ccc(Cl)cc1: 0.0
CC#CCN(C)C(=O)Cc1ccc(Cl)cc1: 0.4
C#CCCC(=O)N(C)Cc1ccc(Cl)cc1: 2.8

C7H12O4S (±0.2 kcal/mol):

C=CO[C@@H](/C=C/S(C)(=O)=O)CO: 0.0
C=CO[C@@H](/C=C\S(C)(=O)=O)CO: 1.4

C9H13N (±0.5 kcal/mol):

CCCc1ccc(N)cc1: 0.0
CCCCc1ccncc1: 6.2

C5H11BrClN (±0.4 kcal/mol):

NCCC[C@@H](Br)CCl: 0.0
CN(C)[C@@H](Br)CCCl: 3.5
CN(C)CC[C@@H](Cl)Br: 13.2